# Bond dissociation enthalpies, calculated (gas phase, 298.15 K, ±0.02 eV)

## C=Cc1nc2ccc(CC)cc2[nH]1

{"bond": "C-C", "radicals_formed": "[CH2]c1ccc2nc(C=C)[nH]c2c1 + [CH3]", "bond_dissociation_enthalpy_ev": 3.316}
{"bond": "C-H", "radicals_formed": "C=Cc1nc2ccc([CH]C)cc2[nH]1 + [H]", "bond_dissociation_enthalpy_ev": 3.742}
{"bond": "N-H", "radicals_formed": "C=CC1=Nc2ccc(CC)cc2[N]1 + [H]", "bond_dissociation_enthalpy_ev": 4.111}
{"bond": "C-H", "radicals_formed": "[CH2]Cc1ccc2nc(C=C)[nH]c2c1 + [H]", "bond_dissociation_enthalpy_ev": 4.405}
{"bond": "C-C", "radicals_formed": "C=Cc1nc2cc[c]cc2[nH]1 + [CH2]C", "bond_dissociation_enthalpy_ev": 4.439}
{"bond": "C-H", "radicals_formed": "C=[C]c1nc2ccc(CC)cc2[nH]1 + [H]", "bond_dissociation_enthalpy_ev": 4.631}
{"bond": "C-H", "radicals_formed": "[CH]=Cc1nc2ccc(CC)cc2[nH]1 + [H]", "bond_dissociation_enthalpy_ev": 4.801}
{"bond": "C-H", "radicals_formed": "C=Cc1nc2c[c]c(CC)cc2[nH]1 + [H]", "bond_dissociation_enthalpy_ev": 4.897}
{"bond": "C-H", "radicals_formed": "C=Cc1nc2ccc(CC)[c]c2[nH]1 + [H]", "bond_dissociation_enthalpy_ev": 4.917}
{"bond": "C-H", "radicals_formed": "C=Cc1nc2[c]cc(CC)cc2[nH]1 + [H]", "bond_dissociation_enthalpy_ev": 4.960}
{"bond": "C-C", "radicals_formed": "[CH]=C + CCc1ccc2n[c][nH]c2c1", "bond_dissociation_enthalpy_ev": 5.290}

## C=Cc1nc2ccc(CN)cc2[nH]1

{"bond": "C-N", "radicals_formed": "[CH2]c1ccc2nc(C=C)[nH]c2c1 + [NH2]", "bond_dissociation_enthalpy_ev": 3.142}
{"bond": "C-H", "radicals_formed": "C=Cc1nc2ccc([CH]N)cc2[nH]1 + [H]", "bond_dissociation_enthalpy_ev": 3.458}
{"bond": "N-H", "radicals_formed": "C=CC1=Nc2ccc(CN)cc2[N]1 + [H]", "bond_dissociation_enthalpy_ev": 4.125}
{"bond": "C-C", "radicals_formed": "C=Cc1nc2cc[c]cc2[nH]1 + [CH2]N", "bond_dissociation_enthalpy_ev": 4.151}
{"bond": "N-H", "radicals_formed": "C=Cc1nc2ccc(C[NH])cc2[nH]1 + [H]", "bond_dissociation_enthalpy_ev": 4.323}
{"bond": "C-H", "radicals_formed": "C=[C]c1nc2ccc(CN)cc2[nH]1 + [H]", "bond_dissociation_enthalpy_ev": 4.632}
{"bond": "C-H", "radicals_formed": "[CH]=Cc1nc2ccc(CN)cc2[nH]1 + [H]", "bond_dissociation_enthalpy_ev": 4.802}
{"bond": "C-H", "radicals_formed": "C=Cc1nc2c[c]c(CN)cc2[nH]1 + [H]", "bond_dissociation_enthalpy_ev": 4.896}
{"bond": "C-H", "radicals_formed": "C=Cc1nc2ccc(CN)[c]c2[nH]1 + [H]", "bond_dissociation_enthalpy_ev": 4.925}
{"bond": "C-H", "radicals_formed": "C=Cc1nc2[c]cc(CN)cc2[nH]1 + [H]", "bond_dissociation_enthalpy_ev": 4.962}
{"bond": "C-C", "radicals_formed": "[CH]=C + NCc1ccc2n[c][nH]c2c1", "bond_dissociation_enthalpy_ev": 5.286}

## C=Cc1nc2ccc(Cc3ccccc3)cc2[nH]1

{"bond": "C-H", "radicals_formed": "C=Cc1nc2ccc([CH]c3ccccc3)cc2[nH]1 + [H]", "bond_dissociation_enthalpy_ev": 3.586}
{"bond": "C-C", "radicals_formed": "[CH2]c1ccc2nc(C=C)[nH]c2c1 + [c]1ccccc1", "bond_dissociation_enthalpy_ev": 3.891}
{"bond": "C-C", "radicals_formed": "C=Cc1nc2cc[c]cc2[nH]1 + [CH2]c1ccccc1", "bond_dissociation_enthalpy_ev": 3.949}
{"bond": "N-H", "radicals_formed": "C=CC1=Nc2ccc(Cc3ccccc3)cc2[N]1 + [H]", "bond_dissociation_enthalpy_ev": 4.109}
{"bond": "C-H", "radicals_formed": "C=[C]c1nc2ccc(Cc3ccccc3)cc2[nH]1 + [H]", "bond_dissociation_enthalpy_ev": 4.629}
{"bond": "C-H", "radicals_formed": "[CH]=Cc1nc2ccc(Cc3ccccc3)cc2[nH]1 + [H]", "bond_dissociation_enthalpy_ev": 4.802}
{"bond": "C-H", "radicals_formed": "C=Cc1nc2ccc(Cc3c[c]ccc3)cc2[nH]1 + [H]", "bond_dissociation_enthalpy_ev": 4.878}
{"bond": "C-H", "radicals_formed": "C=Cc1nc2ccc(Cc3[c]cccc3)cc2[nH]1 + [H]", "bond_dissociation_enthalpy_ev": 4.883}
{"bond": "C-H", "radicals_formed": "C=Cc1nc2ccc(Cc3cc[c]cc3)cc2[nH]1 + [H]", "bond_dissociation_enthalpy_ev": 4.893}
{"bond": "C-H", "radicals_formed": "C=Cc1nc2c[c]c(Cc3ccccc3)cc2[nH]1 + [H]", "bond_dissociation_enthalpy_ev": 4.900}
{"bond": "C-H", "radicals_formed": "C=Cc1nc2ccc(Cc3ccccc3)[c]c2[nH]1 + [H]", "bond_dissociation_enthalpy_ev": 4.926}
{"bond": "C-H", "radicals_formed": "C=Cc1nc2[c]cc(Cc3ccccc3)cc2[nH]1 + [H]", "bond_dissociation_enthalpy_ev": 4.960}
{"bond": "C-C", "radicals_formed": "[CH]=C + [c]1nc2ccc(Cc3ccccc3)cc2[nH]1", "bond_dissociation_enthalpy_ev": 5.289}

## C=Cc1nc2ccc(F)cc2[nH]1

{"bond": "N-H", "radicals_formed": "C=CC1=Nc2ccc(F)cc2[N]1 + [H]", "bond_dissociation_enthalpy_ev": 4.120}
{"bond": "C-H", "radicals_formed": "C=[C]c1nc2ccc(F)cc2[nH]1 + [H]", "bond_dissociation_enthalpy_ev": 4.637}
{"bond": "C-H", "radicals_formed": "[CH]=Cc1nc2ccc(F)cc2[nH]1 + [H]", "bond_dissociation_enthalpy_ev": 4.802}
{"bond": "C-H", "radicals_formed": "C=Cc1nc2[c]cc(F)cc2[nH]1 + [H]", "bond_dissociation_enthalpy_ev": 4.984}
{"bond": "C-H", "radicals_formed": "C=Cc1nc2c[c]c(F)cc2[nH]1 + [H]", "bond_dissociation_enthalpy_ev": 5.009}
{"bond": "C-H", "radicals_formed": "C=Cc1nc2ccc(F)[c]c2[nH]1 + [H]", "bond_dissociation_enthalpy_ev": 5.032}
{"bond": "C-C", "radicals_formed": "[CH]=C + Fc1ccc2n[c][nH]c2c1", "bond_dissociation_enthalpy_ev": 5.303}
{"bond": "C-F", "radicals_formed": "C=Cc1nc2cc[c]cc2[nH]1 + [F]", "bond_dissociation_enthalpy_ev": 5.477}

## C=Cc1nc2ccc(N(C)C)cc2[nH]1

{"bond": "C-N", "radicals_formed": "C=Cc1nc2ccc([N]C)cc2[nH]1 + [CH3]", "bond_dissociation_enthalpy_ev": 2.906}
{"bond": "N-H", "radicals_formed": "C=CC1=Nc2ccc(N(C)C)cc2[N]1 + [H]", "bond_dissociation_enthalpy_ev": 3.785}
{"bond": "C-H", "radicals_formed": "[CH2]N(C)c1ccc2nc(C=C)[nH]c2c1 + [H]", "bond_dissociation_enthalpy_ev": 3.885}
{"bond": "C-N", "radicals_formed": "C=Cc1nc2cc[c]cc2[nH]1 + C[N]C", "bond_dissociation_enthalpy_ev": 4.069}
{"bond": "C-H", "radicals_formed": "C=[C]c1nc2ccc(N(C)C)cc2[nH]1 + [H]", "bond_dissociation_enthalpy_ev": 4.597}
{"bond": "C-H", "radicals_formed": "[CH]=Cc1nc2ccc(N(C)C)cc2[nH]1 + [H]", "bond_dissociation_enthalpy_ev": 4.801}
{"bond": "C-H", "radicals_formed": "C=Cc1nc2c[c]c(N(C)C)cc2[nH]1 + [H]", "bond_dissociation_enthalpy_ev": 4.823}
{"bond": "C-H", "radicals_formed": "C=Cc1nc2ccc(N(C)C)[c]c2[nH]1 + [H]", "bond_dissociation_enthalpy_ev": 4.875}
{"bond": "C-H", "radicals_formed": "C=Cc1nc2[c]cc(N(C)C)cc2[nH]1 + [H]", "bond_dissociation_enthalpy_ev": 4.947}
{"bond": "C-C", "radicals_formed": "[CH]=C + CN(C)c1ccc2n[c][nH]c2c1", "bond_dissociation_enthalpy_ev": 5.290}

## C=Cc1nc2ccc(N)cc2[nH]1

{"bond": "N-H", "radicals_formed": "C=Cc1nc2ccc([NH])cc2[nH]1 + [H]", "bond_dissociation_enthalpy_ev": 3.811}
{"bond": "N-H", "radicals_formed": "C=CC1=Nc2ccc(N)cc2[N]1 + [H]", "bond_dissociation_enthalpy_ev": 3.848}
{"bond": "C-N", "radicals_formed": "C=Cc1nc2cc[c]cc2[nH]1 + [NH2]", "bond_dissociation_enthalpy_ev": 4.490}
{"bond": "C-H", "radicals_formed": "C=[C]c1nc2ccc(N)cc2[nH]1 + [H]", "bond_dissociation_enthalpy_ev": 4.604}
{"bond": "C-H", "radicals_formed": "[CH]=Cc1nc2ccc(N)cc2[nH]1 + [H]", "bond_dissociation_enthalpy_ev": 4.801}
{"bond": "C-H", "radicals_formed": "C=Cc1nc2c[c]c(N)cc2[nH]1 + [H]", "bond_dissociation_enthalpy_ev": 4.925}
{"bond": "C-H", "radicals_formed": "C=Cc1nc2ccc(N)[c]c2[nH]1 + [H]", "bond_dissociation_enthalpy_ev": 4.953}
{"bond": "C-H", "radicals_formed": "C=Cc1nc2[c]cc(N)cc2[nH]1 + [H]", "bond_dissociation_enthalpy_ev": 4.961}
{"bond": "C-C", "radicals_formed": "[CH]=C + Nc1ccc2n[c][nH]c2c1", "bond_dissociation_enthalpy_ev": 5.298}

## C=Cc1nc2ccc(OC(C)=O)cc2[nH]1

{"bond": "C-O", "radicals_formed": "C=Cc1nc2ccc([O])cc2[nH]1 + C[C]=O", "bond_dissociation_enthalpy_ev": 3.124}
{"bond": "C-C", "radicals_formed": "C=Cc1nc2ccc(O[C]=O)cc2[nH]1 + [CH3]", "bond_dissociation_enthalpy_ev": 4.060}
{"bond": "N-H", "radicals_formed": "C=CC1=Nc2ccc(OC(C)=O)cc2[N]1 + [H]", "bond_dissociation_enthalpy_ev": 4.134}
{"bond": "C-H", "radicals_formed": "[CH2]C(=O)Oc1ccc2nc(C=C)[nH]c2c1 + [H]", "bond_dissociation_enthalpy_ev": 4.268}
{"bond": "C-O", "radicals_formed": "C=Cc1nc2cc[c]cc2[nH]1 + CC([O])=O", "bond_dissociation_enthalpy_ev": 4.335}
{"bond": "C-H", "radicals_formed": "C=[C]c1nc2ccc(OC(C)=O)cc2[nH]1 + [H]", "bond_dissociation_enthalpy_ev": 4.636}
{"bond": "C-H", "radicals_formed": "[CH]=Cc1nc2ccc(OC(C)=O)cc2[nH]1 + [H]", "bond_dissociation_enthalpy_ev": 4.805}
{"bond": "C-H", "radicals_formed": "C=Cc1nc2ccc(OC(C)=O)[c]c2[nH]1 + [H]", "bond_dissociation_enthalpy_ev": 4.931}
{"bond": "C-H", "radicals_formed": "C=Cc1nc2c[c]c(OC(C)=O)cc2[nH]1 + [H]", "bond_dissociation_enthalpy_ev": 4.976}
{"bond": "C-H", "radicals_formed": "C=Cc1nc2[c]cc(OC(C)=O)cc2[nH]1 + [H]", "bond_dissociation_enthalpy_ev": 4.981}
{"bond": "C-C", "radicals_formed": "[CH]=C + CC(=O)Oc1ccc2n[c][nH]c2c1", "bond_dissociation_enthalpy_ev": 5.298}

## C=Cc1nc2ccc(OC)cc2[nH]1

{"bond": "C-O", "radicals_formed": "C=Cc1nc2ccc([O])cc2[nH]1 + [CH3]", "bond_dissociation_enthalpy_ev": 2.628}
{"bond": "N-H", "radicals_formed": "C=CC1=Nc2ccc(OC)cc2[N]1 + [H]", "bond_dissociation_enthalpy_ev": 3.943}
{"bond": "C-H", "radicals_formed": "[CH2]Oc1ccc2nc(C=C)[nH]c2c1 + [H]", "bond_dissociation_enthalpy_ev": 4.220}
{"bond": "C-O", "radicals_formed": "C=Cc1nc2cc[c]cc2[nH]1 + C[O]", "bond_dissociation_enthalpy_ev": 4.401}
{"bond": "C-H", "radicals_formed": "C=[C]c1nc2ccc(OC)cc2[nH]1 + [H]", "bond_dissociation_enthalpy_ev": 4.618}
{"bond": "C-H", "radicals_formed": "[CH]=Cc1nc2ccc(OC)cc2[nH]1 + [H]", "bond_dissociation_enthalpy_ev": 4.824}
{"bond": "C-H", "radicals_formed": "C=Cc1nc2c[c]c(OC)cc2[nH]1 + [H]", "bond_dissociation_enthalpy_ev": 4.907}
{"bond": "C-H", "radicals_formed": "C=Cc1nc2ccc(OC)[c]c2[nH]1 + [H]", "bond_dissociation_enthalpy_ev": 4.927}
{"bond": "C-H", "radicals_formed": "C=Cc1nc2[c]cc(OC)cc2[nH]1 + [H]", "bond_dissociation_enthalpy_ev": 4.966}
{"bond": "C-C", "radicals_formed": "[CH]=C + COc1ccc2n[c][nH]c2c1", "bond_dissociation_enthalpy_ev": 5.301}